# Geometry, computed (gas phase, Å, at the energy minimum)

## O=C(O)S[C@]1(CCc2cnon2)NCNc2ncnnc21, C10H11N7O3S

32
C10H11N7O3S
H 0.0173 1.0522 2.5955
C 3.4065 1.7330 -0.4832
H -0.3980 2.3529 -0.1433
S 1.9853 1.2239 -1.4742
H 0.6351 -3.2282 -0.8696
H 2.7675 0.6240 0.9313
H -3.4258 1.1649 0.4165
C -2.9157 0.3495 0.8982
C 0.7602 0.5879 -0.2500
O 4.2333 2.4188 -1.0042
N -1.2486 -2.0708 -1.9843
C 0.1965 1.7664 0.5534
C -0.6358 1.3905 1.7911
C -0.3003 -0.0779 -1.1054
H 1.0248 2.3893 0.8890
C -0.2920 -1.4868 -1.2767
H 2.1781 -2.3133 0.7172
N -1.2257 0.6655 -1.6663
N -3.4270 -0.8458 0.9094
C -1.6558 0.3251 1.5613
N 1.4030 -0.3925 0.6433
N -2.1830 0.0904 -2.4094
H 2.5813 -1.3855 -0.7403
C -2.1424 -1.2318 -2.5145
H 0.7562 -0.6286 1.3907
H -1.1289 2.2933 2.1502
N -1.4369 -0.8979 1.9595
C 1.7916 -1.6218 -0.0265
N 0.6572 -2.2389 -0.6889
H -2.9348 -1.6735 -3.1021
O -2.5187 -1.6344 1.5627
O 3.4756 1.3002 0.7696

Rotational constants (GHz): 0.526, 0.247, 0.221

## O=C(O)SCCc1nc([N+](=O)[O-])no1, C5H5N3O5S

19
C5H5N3O5S
O -3.3397 -0.0949 -2.2889
N 0.9130 -1.8353 2.1047
C 0.5459 0.0056 0.9622
S -0.8485 0.2652 -1.9157
C 1.8021 -1.5932 1.1873
O 0.0552 -0.7514 1.9552
N 1.6365 -0.4712 0.4442
N 2.9265 -2.5015 0.9862
H -0.5225 2.4900 -1.1315
O -2.8907 1.6507 -0.9393
H 0.9769 1.5440 -1.2120
C -0.0645 1.5334 -0.8971
H -1.2152 1.1704 0.8970
O 2.9176 -3.5333 1.6329
C -2.5212 0.7347 -1.6245
O 3.7742 -2.1409 0.1903
C -0.1734 1.2500 0.5947
H 0.2680 2.0782 1.1539
H -4.2401 0.1997 -2.0995

Rotational constants (GHz): 1.391, 0.283, 0.275